Reaction energies (computed, isolated molecules, 298.15 K, ±0.5 kcal/mol)

{"reaction": "(2-hydroxyethyl)oxirane (OCCC1CO1) + chlorine (ClCl) → OCCC1(Cl)CO1 + hydrogen chloride (Cl)", "reaction_enthalpy_kcal_per_mol": -31.2, "gibbs_energy_of_reaction_kcal_per_mol": -30.8}
{"reaction": "(2-hydroxyethyl)oxirane (OCCC1CO1) → vinyloxirane (C=CC1CO1) + water (O)", "reaction_enthalpy_kcal_per_mol": 9.3, "gibbs_energy_of_reaction_kcal_per_mol": -2.1}
{"reaction": "C=C(C)C(F)Cl + methane (C) → isobutene (C=C(C)C) + FCCl", "reaction_enthalpy_kcal_per_mol": 6.4, "gibbs_energy_of_reaction_kcal_per_mol": 4.7}
{"reaction": "C=C(C)C(F)Cl + hydrogen chloride (Cl) → CC(C)(Cl)C(F)Cl", "reaction_enthalpy_kcal_per_mol": -16.4, "gibbs_energy_of_reaction_kcal_per_mol": -4.9}